## Conformers, computed (isolated molecules, atoms numbered as in the SMILES, hydrogens last, from a machine-learned potential, ±0.4 kJ/mol)

### NCNC(=O)NOc1ccccc1

{"conformer": "1", "shape": "H14-N1-C2-N3 -61°; N1-C2-N3-C4 67°; C2-N3-C4-O5 4°; N3-C4-N6-O7 24°; C4-N6-O7-C8 -117°", "relative_energy_kj_per_mol": 0.0}
{"conformer": "2", "shape": "H14-N1-C2-N3 -62°; N1-C2-N3-C4 70°; C2-N3-C4-O5 2°; N3-C4-N6-O7 -25°; C4-N6-O7-C8 117°", "relative_energy_kj_per_mol": 0.1}
{"conformer": "3", "shape": "H14-N1-C2-N3 75°; N1-C2-N3-C4 -73°; C2-N3-C4-O5 -10°; N3-C4-N6-O7 -26°; C4-N6-O7-C8 116°", "relative_energy_kj_per_mol": 5.1}
{"conformer": "4", "shape": "H14-N1-C2-N3 -168°; N1-C2-N3-C4 -76°; C2-N3-C4-O5 -12°; N3-C4-N6-O7 24°; C4-N6-O7-C8 -115°", "relative_energy_kj_per_mol": 7.1}
{"conformer": "5", "shape": "H14-N1-C2-N3 -76°; N1-C2-N3-C4 116°; C2-N3-C4-O5 8°; N3-C4-N6-O7 -23°; C4-N6-O7-C8 122°", "relative_energy_kj_per_mol": 8.7}

### NCNC(=O)N[N+](=O)[O-]

{"conformer": "1", "shape": "H10-N1-C2-N3 57°; N1-C2-N3-C4 70°; C2-N3-C4-O5 1°; N3-C4-N6-N7 -17°; C4-N6-N7-O8 20°; hydrogen bond N3-H···O8 1.96 Å", "relative_energy_kj_per_mol": 0.0}
{"conformer": "2", "shape": "H10-N1-C2-N3 78°; N1-C2-N3-C4 -73°; C2-N3-C4-O5 -8°; N3-C4-N6-N7 -21°; C4-N6-N7-O8 19°; hydrogen bond N3-H···O8 1.95 Å", "relative_energy_kj_per_mol": 7.0}
{"conformer": "3", "shape": "H10-N1-C2-N3 -171°; N1-C2-N3-C4 68°; C2-N3-C4-O5 169°; N3-C4-N6-N7 -172°; C4-N6-N7-O8 -45°; hydrogen bond N6-H···N1 2.05 Å", "relative_energy_kj_per_mol": 27.1}
{"conformer": "4", "shape": "H10-N1-C2-N3 60°; N1-C2-N3-C4 67°; C2-N3-C4-O5 4°; N3-C4-N6-N7 173°; C4-N6-N7-O8 134°", "relative_energy_kj_per_mol": 27.8}
{"conformer": "5", "shape": "H10-N1-C2-N3 159°; N1-C2-N3-C4 134°; C2-N3-C4-O5 -165°; N3-C4-N6-N7 67°; C4-N6-N7-O8 151°", "relative_energy_kj_per_mol": 30.4}

### NCNC(=O)Nc1ccc([N+](=O)[O-])cc1

{"conformer": "1", "shape": "H16-N1-C2-N3 -65°; N1-C2-N3-C4 -74°; C2-N3-C4-O5 -154°; N3-C4-N6-C7 180°; C4-N6-C7-C8 7°; hydrogen bond N6-H···N1 2.02 Å", "relative_energy_kj_per_mol": 0.0}
{"conformer": "2", "shape": "H16-N1-C2-N3 59°; N1-C2-N3-C4 67°; C2-N3-C4-O5 8°; N3-C4-N6-C7 -180°; C4-N6-C7-C8 -5°", "relative_energy_kj_per_mol": 6.0}
{"conformer": "3", "shape": "H16-N1-C2-N3 -61°; N1-C2-N3-C4 65°; C2-N3-C4-O5 7°; N3-C4-N6-C7 -9°; C4-N6-C7-C8 151°", "relative_energy_kj_per_mol": 10.9}
{"conformer": "4", "shape": "H16-N1-C2-N3 -80°; N1-C2-N3-C4 165°; C2-N3-C4-O5 -9°; N3-C4-N6-C7 179°; C4-N6-C7-C8 1°", "relative_energy_kj_per_mol": 13.9}

### NCNC(=O)Nc1ccco1

{"conformer": "1", "shape": "H12-N1-C2-N3 -65°; N1-C2-N3-C4 -73°; C2-N3-C4-O5 -154°; N3-C4-N6-C7 177°; C4-N6-C7-C8 5°; hydrogen bond N6-H···N1 2.05 Å", "relative_energy_kj_per_mol": 0.0}
{"conformer": "2", "shape": "H12-N1-C2-N3 168°; N1-C2-N3-C4 72°; C2-N3-C4-O5 12°; N3-C4-N6-C7 -12°; C4-N6-C7-C8 90°", "relative_energy_kj_per_mol": 2.8}
{"conformer": "3", "shape": "H12-N1-C2-N3 -63°; N1-C2-N3-C4 74°; C2-N3-C4-O5 -8°; N3-C4-N6-C7 175°; C4-N6-C7-C8 6°", "relative_energy_kj_per_mol": 4.4}
{"conformer": "4", "shape": "H12-N1-C2-N3 -59°; N1-C2-N3-C4 61°; C2-N3-C4-O5 -154°; N3-C4-N6-C7 176°; C4-N6-C7-C8 3°", "relative_energy_kj_per_mol": 11.5}
{"conformer": "5", "shape": "H12-N1-C2-N3 77°; N1-C2-N3-C4 -174°; C2-N3-C4-O5 10°; N3-C4-N6-C7 -177°; C4-N6-C7-C8 -4°", "relative_energy_kj_per_mol": 11.8}

### NCNC(N)=O

{"conformer": "1", "shape": "H7-N1-C2-N3 59°; N1-C2-N3-C4 65°; C2-N3-C4-N5 -170°; N3-C4-N5-H12 -32°", "relative_energy_kj_per_mol": 0.0}
{"conformer": "2", "shape": "H7-N1-C2-N3 65°; N1-C2-N3-C4 74°; C2-N3-C4-N5 -20°; N3-C4-N5-H12 -168°; hydrogen bond N5-H···N1 2.16 Å", "relative_energy_kj_per_mol": 1.7}
{"conformer": "3", "shape": "H7-N1-C2-N3 -55°; N1-C2-N3-C4 -74°; C2-N3-C4-N5 -170°; N3-C4-N5-H12 -30°", "relative_energy_kj_per_mol": 2.2}
{"conformer": "4", "shape": "H7-N1-C2-N3 61°; N1-C2-N3-C4 61°; C2-N3-C4-N5 23°; N3-C4-N5-H12 32°", "relative_energy_kj_per_mol": 8.0}
{"conformer": "5", "shape": "H7-N1-C2-N3 78°; N1-C2-N3-C4 -174°; C2-N3-C4-N5 -169°; N3-C4-N5-H12 -31°", "relative_energy_kj_per_mol": 9.8}

### NNC(=O)NB(O)O

{"conformer": "1", "shape": "H9-N1-N2-C3 -133°; N1-N2-C3-O4 -169°; N2-C3-N5-B6 178°; C3-N5-B6-O7 180°; N5-B6-O7-H13 180°; hydrogen bond O8-H···O4 1.86 Å", "relative_energy_kj_per_mol": 0.0}
{"conformer": "2", "shape": "H9-N1-N2-C3 84°; N1-N2-C3-O4 -11°; N2-C3-N5-B6 179°; C3-N5-B6-O7 -179°; N5-B6-O7-H13 180°; hydrogen bond O8-H···O4 1.87 Å", "relative_energy_kj_per_mol": 4.2}
{"conformer": "3", "shape": "H9-N1-N2-C3 55°; N1-N2-C3-O4 -174°; N2-C3-N5-B6 179°; C3-N5-B6-O7 0°; N5-B6-O7-H13 0°; hydrogen bond O7-H···O4 1.85 Å", "relative_energy_kj_per_mol": 11.2}
{"conformer": "4", "shape": "H9-N1-N2-C3 -85°; N1-N2-C3-O4 10°; N2-C3-N5-B6 179°; C3-N5-B6-O7 0°; N5-B6-O7-H13 1°; hydrogen bond O7-H···O4 1.87 Å", "relative_energy_kj_per_mol": 23.9}
{"conformer": "5", "shape": "H9-N1-N2-C3 54°; N1-N2-C3-O4 1°; N2-C3-N5-B6 1°; C3-N5-B6-O7 0°; N5-B6-O7-H13 180°; hydrogen bond N2-H···O7 2.02 Å", "relative_energy_kj_per_mol": 32.0}